Electron affinities of radicals, computed (isolated molecules, 298.15 K, ±0.02 eV):

radical: anion | electron affinity (eV)
CC(C)C[N]c1cccc(Br)c1: CC(C)C[N-]c1cccc(Br)c1 | 2.060
[NH]Cc1cc(S)cc(C(=O)O)c1: [NH-]Cc1cc(S)cc(C(=O)O)c1 | 1.360
NCc1cc([S])cc(C(=O)O)c1: NCc1cc([S-])cc(C(=O)O)c1 | 2.723
NCc1cc(S)cc(C([O])=O)c1: NCc1cc(S)cc(C(=O)[O-])c1 | 3.807
C[N]c1ccc(C(=O)c2cnco2)cc1: C[N-]c1ccc(C(=O)c2cnco2)cc1 | 2.550